# Geometry, computed (isolated molecules, Å, at the energy minimum)

22
C7H13BrO
C -0.086 -1.661 0.681
O 0.908 2.692 0.165
H -2.146 -2.450 0.632
H 0.479 3.248 -1.792
H 0.617 -1.380 1.470
H 0.444 3.453 0.515
H 1.735 0.252 0.138
C -1.383 -2.075 1.303
H -0.893 -1.616 3.302
C 1.154 0.002 -0.752
C 1.135 1.210 -1.682
Br -1.346 -0.941 -1.784
H 0.690 0.940 -2.640
H 1.656 -0.832 -1.247
C -0.199 -0.467 -0.255
C 0.373 2.391 -1.121
H 2.165 1.514 -1.873
H -0.740 0.340 0.233
C -1.636 -1.990 2.608
H 0.355 -2.493 0.128
H -0.692 2.155 -1.047
H -2.589 -2.293 3.017
SMILES: C=CC[C@H](Br)CCCO

15
C5H8BrF
C 1.031 -0.191 -0.107
H 1.986 -0.631 0.185
Br 0.181 -0.571 2.620
C -0.831 1.281 0.804
H -1.136 -1.992 -2.151
C 0.486 0.592 1.080
H 1.229 0.535 -0.898
F -0.639 2.177 -0.240
H -1.590 0.563 0.498
H 1.220 1.316 1.424
H -0.082 -2.093 0.036
C -0.479 -1.203 -1.815
C 0.107 -1.252 -0.620
H -1.170 1.840 1.672
H -0.313 -0.371 -2.488
SMILES: C=CC[C@H](Br)CF

21
C7H11BrO2
O -0.388 -0.412 2.786
C 1.384 1.213 2.641
H -2.061 0.046 1.115
C 0.204 -1.206 -1.217
O -0.140 0.800 0.906
C -0.907 -1.231 -0.175
H 0.403 -2.234 -1.525
H -0.899 -0.685 -3.056
C -0.091 -0.356 -2.413
H 0.330 1.344 -3.584
C 0.572 0.761 -2.708
C 0.198 0.432 2.160
H 2.222 1.056 1.965
H 1.150 2.275 2.634
H 1.103 -0.833 -0.720
Br -2.540 -2.008 -0.919
H -0.646 -1.889 0.648
H 1.645 0.891 3.642
C -1.290 0.138 0.354
H -1.627 0.780 -0.454
H 1.378 1.117 -2.079
SMILES: C=CC[C@H](Br)COC(C)=O

27
C11H14BrN
H 1.291 -1.308 -0.093
C 1.935 0.195 1.261
H -2.938 -0.387 -1.268
H -0.454 -3.489 2.312
H -1.901 1.475 -4.164
H 1.057 2.450 -0.702
H -0.391 -2.884 0.566
H 0.812 1.912 1.862
C 1.088 -2.124 1.862
H -1.651 -0.481 0.826
C -0.529 1.869 -2.009
H -0.216 2.540 -2.799
H -2.969 0.353 -3.564
C 0.186 1.815 -0.821
C -1.331 0.183 0.034
H 2.518 0.724 0.511
N -2.421 1.172 -3.357
C -0.199 0.973 0.222
Br 3.035 0.360 2.884
C -2.056 0.229 -1.150
H 2.819 -1.665 0.710
C -1.661 1.072 -2.189
C 0.024 -2.870 1.566
H 1.480 -2.130 2.872
H 0.049 0.381 2.268
C 0.608 0.906 1.493
C 1.813 -1.272 0.867
SMILES: C=CC[C@H](Br)Cc1ccc(N)cc1

15
C5H9Br
C -0.427 -1.299 0.912
H 0.201 -1.385 1.790
H -2.288 -1.784 0.047
C 0.860 1.709 -1.156
C 0.137 -0.532 -0.242
H 0.067 1.685 -1.906
C 0.414 0.932 0.062
Br 1.809 1.071 1.439
H 1.757 1.265 -1.585
C -1.638 -1.854 0.910
H 1.067 -0.991 -0.588
H -0.571 -0.561 -1.075
H -2.009 -2.395 1.768
H -0.453 1.392 0.529
H 1.073 2.746 -0.906
SMILES: C=CC[C@H](C)Br